Electron affinities of radicals, computed (isolated molecules, 298.15 K, ±2 kJ/mol)

radical	anion	electron affinity (kJ/mol)
O=C([CH]O)CCF	O=C([CH-]O)CCF	164.3
O=C[C]1COC([N+](=O)[O-])C1	O=C[C-]1COC([N+](=O)[O-])C1	230.5
[CH2]C(=O)C1Cc2cc3c(P(C)C)ccc(Cl)c3c(NO)c2C1Br	[CH2-]C(=O)C1Cc2cc3c(P(C)C)ccc(Cl)c3c(NO)c2C1Br	238.7
[O]CC(=O)CCF	O=C(C[O-])CCF	246.6
O=C([CH]CF)CO	O=C([CH-]CF)CO	249.0
[NH]S(=O)(=O)c1nc(C#CC(F)(F)F)oc1Br	[NH-]S(=O)(=O)c1nc(C#CC(F)(F)F)oc1Br	386.1